A distorted molecule, calculated positions (Å) and forces (meV/Å, ±9). Atoms in the order of the SMILES, hydrogens last

## C#C/C=C/C(=O)CC1CC1

Energy above the relaxed shape: 10681 meV

| atom | x (Å) | y (Å) | z (Å) | Fx (meV/Å) | Fy (meV/Å) | Fz (meV/Å) |
| --- | --- | --- | --- | --- | --- | --- |
| C1 | 1.005 | 5.078 | 0.826 | 9415 | 17936 | 1066 |
| C2 | 0.497 | 4.123 | 0.659 | -9913 | -17352 | -2064 |
| C3 | -0.404 | 2.661 | 0.589 | 3530 | 16580 | 5228 |
| C4 | 0.113 | 1.801 | 0.029 | 12967 | -15293 | -8457 |
| C5 | -0.498 | 0.424 | 0.113 | 1084 | 1023 | -4843 |
| O6 | -1.644 | 0.563 | 0.361 | -3170 | -2495 | 1433 |
| C7 | 0.198 | -0.907 | -0.839 | 3061 | 6080 | 6559 |
| C8 | -0.572 | -2.018 | -0.480 | -3902 | 4027 | -13388 |
| C9 | 0.274 | -3.176 | -0.813 | -3224 | -5560 | 1074 |
| C10 | -0.459 | -2.728 | 0.551 | 6658 | -1554 | 7716 |
| H11 | 1.550 | 6.175 | 0.671 | -1822 | -3816 | 917 |
| H12 | -1.292 | 2.913 | 0.699 | -7984 | 1196 | 2188 |
| H13 | 1.306 | 1.675 | -0.514 | -3422 | 1104 | 1999 |
| H14 | 0.416 | -0.483 | -1.843 | -187 | -852 | 840 |
| H15 | 1.189 | -0.971 | 0.032 | -1854 | 143 | -3232 |
| H16 | -1.470 | -2.083 | -1.175 | 522 | 257 | 1358 |
| H17 | -0.385 | -4.214 | -1.150 | 2419 | 3046 | 747 |
| H18 | 1.318 | -3.266 | -0.678 | 762 | 346 | -350 |
| H19 | -1.101 | -3.335 | 0.880 | -5248 | -4429 | 2028 |
| H20 | 0.078 | -2.312 | 1.430 | 306 | -386 | -820 |